Computed vibrations of COC(=O)c1cccc(NC(=O)c2cccnn2)c1, C13H11N3O3 (gas phase, harmonic)

Frequencies (harmonic, cm-1): 25, 33, 53, 61, 83, 110, 140, 160, 164, 208, 216, 244, 265, 319, 347, 378, 397, 432, 444, 474, 506, 553, 599, 640, 676, 692, 706, 732, 737, 770, 773, 816, 830, 851, 900, 914, 921, 947, 978, 1008, 1015, 1024, 1029, 1042, 1065, 1099, 1113, 1140, 1159, 1181, 1186, 1189, 1208, 1223, 1259, 1302, 1328, 1338, 1353, 1422, 1455, 1475, 1483, 1496, 1508, 1527, 1593, 1603, 1627, 1640, 1662, 1748, 1778, 3066, 3149, 3180, 3188, 3196, 3198, 3213, 3228, 3228, 3252, 3543
Zero-point energy: 6.188 eV
Entropy at 298.15 K (vibrations below 60 cm^-1 counted as 60): 544.2 J/(mol K)
Rotational constants (GHz): 0.989, 0.149, 0.130